Vibrations, computed (gas phase, harmonic)

**CN(CS(N)(=O)=O)c1nncs1, C4H8N4O2S2**

Frequencies (harmonic, cm-1): 42, 50, 81, 117, 130, 189, 192, 234, 257, 303, 324, 396, 444, 480, 489, 539, 560, 597, 632, 656, 685, 763, 769, 791, 870, 900, 939, 1000, 1078, 1101, 1141, 1153, 1193, 1222, 1257, 1324, 1336, 1385, 1422, 1443, 1462, 1477, 1493, 1512, 1570, 1601, 3033, 3077, 3101, 3152, 3155, 3248, 3526, 3636
Zero-point energy: 380.0 kJ/mol
Entropy at 298.15 K (vibrations below 60 cm^-1 counted as 60): 461.6 J/(mol K)
Rotational constants (GHz): 1.564, 0.481, 0.415

**CN(CS)CC[C@H]1C[C@H](N(C)C)Cc2cnccc21, C15H25N3S**

Frequencies (harmonic, cm-1): 18, 32, 39, 58, 74, 97, 105, 112, 177, 178, 198, 214, 234, 247, 252, 284, 301, 331, 349, 355, 373, 392, 416, 432, 440, 451, 501, 516, 534, 565, 607, 633, 654, 664, 750, 764, 771, 804, 828, 844, 866, 870, 910, 934, 953, 966, 986, 991, 1010, 1033, 1063, 1069, 1074, 1086, 1095, 1112, 1123, 1138, 1154, 1161, 1180, 1186, 1193, 1204, 1216, 1224, 1250, 1261, 1271, 1285, 1288, 1302, 1304, 1317, 1332, 1342, 1351, 1357, 1378, 1388, 1393, 1412, 1416, 1441, 1447, 1451, 1470, 1472, 1483, 1488, 1498, 1499, 1506, 1507, 1512, 1518, 1521, 1525, 1528, 1615, 1641, 2708, 2896, 2928, 2935, 2972, 2973, 3019, 3038, 3043, 3049, 3058, 3072, 3082, 3085, 3086, 3092, 3096, 3125, 3125, 3137, 3142, 3144, 3147, 3164, 3183
Zero-point energy: 1013.6 kJ/mol
Entropy at 298.15 K (vibrations below 60 cm^-1 counted as 60): 599.2 J/(mol K)
Rotational constants (GHz): 0.446, 0.205, 0.147